**Calculated electron affinities of radicals (isolated molecules, 298.15 K, machine-learned potential, ±2 kJ/mol)**

radical                   anion                      electron affinity (kJ/mol)
c1ccc(CN2CC[N]CC2)cc1     c1ccc(CN2CC[N-]CC2)cc1     92.7
NCCO[CH]C(N)=O            NCCO[CH-]C(N)=O            128.4
COC1CC(C[NH])OC1=O        COC1CC(C[NH-])OC1=O        134.9
CO[C]1CC(CN)OC1=O         CO[C-]1CC(CN)OC1=O         135.4
COC(=O)N1C[C]1C(N)=O      COC(=O)N1C[C-]1C(N)=O      181.2
COC(=O)NC(=O)[N]N(C)C     COC(=O)NC(=O)[N-]N(C)C     195.5
N#C[CH]OC(=O)OCBr         N#C[CH-]OC(=O)OCBr         197.0
[NH]C(=O)COCCN            [NH-]C(=O)COCCN            289.6
COC(=O)N1CC1C([NH])=O     COC(=O)N1CC1C([NH-])=O     302.1
[C]#Cc1cccc2ccc(C=O)cc12  [C-]#Cc1cccc2ccc(C=O)cc12  345.0
COC(=O)[N]C(=O)NN(C)C     COC(=O)[N-]C(=O)NN(C)C     349.7